Proton affinities, computed (isolated molecules, 298.15 K, ±0.5 kcal/mol):

**CS(=O)(=O)c1cc(F)[nH]n1**

ion formed,atom,proton affinity (kcal/mol)
CS(=O)(=O)c1cc(F)[nH][nH+]1,N,201.6
CS(=O)(=[OH+])c1cc(F)[nH]n1,O,195.5

**CS(=O)(=O)CC(N=O)c1cccs1**

ion formed,atom,proton affinity (kcal/mol)
CS(=O)(=[OH+])CC(N=O)c1cccs1,O,194.9

**COC(=O)C(N)C(=O)OC**

ion formed,atom,proton affinity (kcal/mol)
COC(=O)C([NH3+])C(=O)OC,N,220.5

**O=Cc1coc(C=NO)n1**

ion formed,atom,proton affinity (kcal/mol)
O=Cc1coc(C=NO)[nH+]1,N,210.6
O=Cc1coc(C=[NH+]O)n1,N,201.9
ON=Cc1nc(C=[OH+])co1,O,197.7

**ONC1CCCC1N=Cc1[nH]nnc1O**

ion formed,atom,proton affinity (kcal/mol)
ONC1CCCC1[NH+]=Cc1[nH]nnc1O,N,227.9
ONC1CCCC1N=Cc1[nH]n[nH+]c1O,N,223.5
O[NH2+]C1CCCC1N=Cc1[nH]nnc1O,N,221.9

**CC(=O)OCCCBr**

ion formed,atom,proton affinity (kcal/mol)
CC(=[OH+])OCCCBr,O,198.5
CC(=O)[OH+]CCCBr,O,184.3